**Reaction thermochemistry, calculated (gas phase, 298.15 K, machine-learned potential, ±0.7 kcal/mol)**

reaction	reaction enthalpy (kcal/mol)	ΔG (kcal/mol)
FC(F)(F)c1ccc(Cc2ccccc2)o1 + chlorine (ClCl) -> FC(F)(F)c1cc(Cl)c(Cc2ccccc2)o1 + hydrogen chloride (Cl)	-25.6	-24.8
FC(F)(F)c1ccc(S)o1 + chlorine (ClCl) -> FC(F)(F)c1cc(Cl)c(S)o1 + hydrogen chloride (Cl)	-24.9	-24.5
2-trifluoromethylfuran (FC(F)(F)c1ccco1) + methane (C) -> 2-methylfuran (Cc1ccco1) + fluoroform (FC(F)F)	0.7	-1.0